**Geometry of COc1ccc(/C=N/OC(=O)CC(C)=O)cc1, C12H13NO4 (calculated, gas phase, Å, at the energy minimum)**

30
COc1ccc(/C=N/OC(=O)CC(C)=O)cc1
H 2.606 -0.185 0.446
H 1.359 2.251 -4.336
C -1.880 -1.198 0.810
H -2.154 -2.649 4.511
C 0.690 -1.467 1.811
H -2.892 -1.107 0.443
H 1.693 -1.571 2.203
C 0.479 -0.722 0.657
O 3.535 2.328 -3.128
H -1.006 -0.012 -0.737
H 0.942 4.288 -2.438
C 0.397 3.568 -1.827
C 1.618 -0.096 0.000
C -1.656 -1.949 1.972
C -2.573 -3.261 3.710
H 1.046 3.294 -0.995
C 1.229 1.705 -3.402
C -0.828 -0.593 0.159
C 2.568 1.760 -2.710
O -1.045 1.902 -2.740
N 1.454 0.556 -1.087
H -3.559 -3.608 3.998
H -1.924 -4.118 3.527
H -0.518 4.011 -1.447
O -2.758 -2.500 2.531
C -0.367 -2.085 2.477
O 2.687 1.094 -1.520
C 0.075 2.343 -2.637
H 0.952 0.677 -3.619
H -0.171 -2.656 3.370

Rotational constants (GHz): 1.145, 0.196, 0.174